Electron affinities of radicals (calculated, gas phase, 298.15 K, ±0.5 kcal/mol)

radical	anion	electron affinity (kcal/mol)
C1=N[N]C(COc2nc[nH]n2)=N1	c1n[n-]c(COc2nc[nH]n2)n1	79.3
C1=NC(OCc2ncn[nH]2)=N[N]1	c1n[nH]c(COc2nc[n-]n2)n1	85.9